Isomers, computed (gas phase, 298.15 K):

C13H15NO3 (±1.1 kJ/mol)

{"isomer": "C=C[C@@H](OC/C=C\\c1ccncc1)C(=O)OC", "delta_h_relative_to_the_lowest_isomer_listed_kj_per_mol": 7}
{"isomer": "C=C[C@@H](OC/C=C/c1ccncc1)C(=O)OC", "delta_h_relative_to_the_lowest_isomer_listed_kj_per_mol": 0}

C7H14O2 (±0.8 kJ/mol)

{"isomer": "OC[C@@H]1CC[C@H](CO)C1", "delta_h_relative_to_the_lowest_isomer_listed_kj_per_mol": 0}
{"isomer": "OC[C@@H]1CC[C@@H](CO)C1", "delta_h_relative_to_the_lowest_isomer_listed_kj_per_mol": 0}

C10H11FO2 (±1 kJ/mol)

{"isomer": "CO[C@@H](O)/C=C\\c1ccc(F)cc1", "delta_h_relative_to_the_lowest_isomer_listed_kj_per_mol": 6}
{"isomer": "CO[C@@H](O)/C=C/c1ccc(F)cc1", "delta_h_relative_to_the_lowest_isomer_listed_kj_per_mol": 0}

C7H15OP (±0.8 kJ/mol)

{"isomer": "CP(C)/C=C/CCCO", "delta_h_relative_to_the_lowest_isomer_listed_kj_per_mol": 6}
{"isomer": "CP(C)/C=C\\CCCO", "delta_h_relative_to_the_lowest_isomer_listed_kj_per_mol": 0}

C5H8N2O2 (±1.7 kJ/mol)

{"isomer": "N[C@@H]1NC(=O)[C@@H]1[C@@H]1CO1", "delta_h_relative_to_the_lowest_isomer_listed_kj_per_mol": 277}
{"isomer": "COCc1cc(O)[nH]n1", "delta_h_relative_to_the_lowest_isomer_listed_kj_per_mol": 261}
{"isomer": "COCc1cc(O)n[nH]1", "delta_h_relative_to_the_lowest_isomer_listed_kj_per_mol": 246}
{"isomer": "NN1C[C@@H](C=O)CC1=O", "delta_h_relative_to_the_lowest_isomer_listed_kj_per_mol": 213}
{"isomer": "NC[C@@H]1NC(=O)[C@H]1C=O", "delta_h_relative_to_the_lowest_isomer_listed_kj_per_mol": 207}
{"isomer": "CC(=O)[C@@H]1C(=O)N[C@H]1N", "delta_h_relative_to_the_lowest_isomer_listed_kj_per_mol": 159}
{"isomer": "CC(C)N(C#N)C(=O)O", "delta_h_relative_to_the_lowest_isomer_listed_kj_per_mol": 111}
{"isomer": "C[C@@H]1C(=O)N[C@H]1C(N)=O", "delta_h_relative_to_the_lowest_isomer_listed_kj_per_mol": 102}
{"isomer": "N[C@@H]1CC(=O)N(C=O)C1", "delta_h_relative_to_the_lowest_isomer_listed_kj_per_mol": 88}
{"isomer": "NC(=O)[C@@H]1CNC(=O)C1", "delta_h_relative_to_the_lowest_isomer_listed_kj_per_mol": 39}
{"isomer": "NC(=O)[C@@H]1CCC(=O)N1", "delta_h_relative_to_the_lowest_isomer_listed_kj_per_mol": 32}
{"isomer": "NC(=O)N1CCCC1=O", "delta_h_relative_to_the_lowest_isomer_listed_kj_per_mol": 0}

C13H21N5O (±1.2 kJ/mol)

{"isomer": "C[C@@H](c1cnnc(CO)n1)[C@@H]1CNC[C@H]2NCC[C@H]12", "delta_h_relative_to_the_lowest_isomer_listed_kj_per_mol": 7}
{"isomer": "C[C@@H](c1cnnc(CO)n1)[C@@H]1CNC[C@@H]2NCC[C@@H]12", "delta_h_relative_to_the_lowest_isomer_listed_kj_per_mol": 3}
{"isomer": "C[C@@H](c1cnnc(CO)n1)[C@@H]1CNC[C@H]2NCC[C@@H]12", "delta_h_relative_to_the_lowest_isomer_listed_kj_per_mol": 0}
{"isomer": "C[C@@H](c1cnnc(CO)n1)[C@@H]1CNC[C@@H]2NCC[C@H]12", "delta_h_relative_to_the_lowest_isomer_listed_kj_per_mol": 0}